## Enthalpies of isomers (computed, isolated molecules, 298.15 K)

### C15H26F2N2O2S (±0.014 eV)

isomer,ΔH relative to the lowest isomer listed (eV)
CC(=O)N([C@@H]1C[C@@H](S)[C@@H]1C(F)F)[C@@H](C)[C@@H]1CCNCOCC1,0.292
CC(=O)N([C@@H](C)[C@H]1CCNCOCC1)[C@H]1C[C@@H](S)[C@H]1C(F)F,0.211
CC(=O)N([C@@H](C)[C@H]1CCNCOCC1)[C@H]1C[C@@H](S)[C@@H]1C(F)F,0.071
CC(=O)N([C@@H](C)[C@H]1CCNCOCC1)[C@H]1C[C@H](S)[C@@H]1C(F)F,0.000

### C16H27N3O2Si (±0.04 eV)

isomer,ΔH relative to the lowest isomer listed (eV)
C=C[C@@H]([C@H](N[C@H]1CCCCO1)C(C)=O)[Si](C)(C)c1c[nH]cn1,1.008
CC[C@@H]1CCC[C@H]1C(=O)N(CO)c1cncnc1[Si](C)(C)C,0.000

### C9H18O2Si (±0.01 eV)

isomer,ΔH relative to the lowest isomer listed (eV)
C#CC[C@@H](O)[C@@H](O)C[Si](C)(C)C,0.001
C#CC[C@@H](O)[C@H](O)C[Si](C)(C)C,0.000

### C8H10O3 (±0.009 eV)

isomer,ΔH relative to the lowest isomer listed (eV)
C#C[C@@H]1COC(=O)[C@@H]1CCO,0.051
C#C[C@@H]1COC(=O)[C@H]1CCO,0.000